Geometry (computed, gas phase, Å, at the energy minimum)

c1cncc(Cc2csc3ncccc23)c1, C13H10N2S

Rotational constants (GHz): 0.896, 0.327, 0.277

26
C13H10N2S
C 0.807 3.050 -0.221
C -0.427 3.687 -0.302
N -1.538 3.208 0.257
C -1.432 2.057 0.927
C -0.251 1.335 1.074
C -0.225 0.039 1.850
C 0.517 -1.048 1.133
C 1.660 -1.635 1.575
S 2.306 -2.837 0.512
C 1.003 -2.573 -0.607
N 0.895 -3.248 -1.750
C -0.158 -2.932 -2.499
C -1.108 -1.964 -2.149
C -0.974 -1.272 -0.959
C 0.119 -1.580 -0.143
C 0.894 1.854 0.475
H 1.674 3.481 -0.698
H -0.529 4.619 -0.843
H -2.348 1.683 1.372
H -1.253 -0.276 2.044
H 0.242 0.202 2.824
H 2.172 -1.420 2.500
H -0.256 -3.475 -3.429
H -1.934 -1.764 -2.816
H -1.688 -0.511 -0.671
H 1.833 1.320 0.545

C[C@H]1C[C@H]([N+](=O)[O-])OC1=O, C5H7NO4

Rotational constants (GHz): 2.556, 1.026, 0.886

17
C5H7NO4
C -0.876 1.296 -1.601
C -0.151 0.249 -0.777
C 0.329 0.698 0.599
C 0.230 -0.589 1.410
N 1.547 -1.337 1.278
O 2.378 -1.094 2.136
O 1.694 -2.059 0.309
O -0.792 -1.346 0.852
C -1.044 -0.932 -0.444
O -1.869 -1.462 -1.113
H -0.200 2.106 -1.869
H -1.267 0.851 -2.513
H -1.712 1.714 -1.042
H 0.685 -0.165 -1.345
H 1.330 1.119 0.618
H -0.363 1.425 1.024
H 0.080 -0.474 2.477

CC(C)CC(=O)c1c[nH]nn1, C7H11N3O

Rotational constants (GHz): 2.801, 0.553, 0.497

22
C7H11N3O
C 1.737 -1.944 -1.572
C 1.366 -1.190 -0.302
C 2.473 -0.217 0.087
C 0.044 -0.461 -0.498
C -0.557 0.077 0.774
O -0.165 -0.225 1.884
C -1.703 1.000 0.636
C -2.437 1.581 1.642
N -3.348 2.317 0.986
N -3.207 2.214 -0.350
N -2.208 1.414 -0.563
H 0.973 -2.674 -1.840
H 2.682 -2.473 -1.447
H 1.850 -1.254 -2.410
H 1.237 -1.906 0.512
H 2.228 0.319 1.002
H 3.413 -0.746 0.247
H 2.633 0.512 -0.710
H -0.709 -1.125 -0.936
H 0.144 0.361 -1.212
H -2.369 1.519 2.712
H -4.077 2.901 1.357